Computed conformers (gas phase, atoms numbered as in the SMILES, hydrogens last, ±0.4 kJ/mol)

O=C(O)/N=C\C=C\c1cccs1:

conformer: shape, relative energy (kJ/mol)
1: O1-C2-O3-H13 0°; O1-C2-N4-C5 73°; N4-C5-C6-C7 179°; C6-C7-C8-C9 -178°, 0.0
2: O1-C2-O3-H13 0°; O1-C2-N4-C5 70°; N4-C5-C6-C7 178°; C6-C7-C8-C9 -2°, 3.8
3: O1-C2-O3-H13 -175°; O1-C2-N4-C5 -46°; N4-C5-C6-C7 -178°; C6-C7-C8-C9 180°, 4.5
4: O1-C2-O3-H13 175°; O1-C2-N4-C5 44°; N4-C5-C6-C7 179°; C6-C7-C8-C9 -2°, 7.6
5: O1-C2-O3-H13 0°; O1-C2-N4-C5 -93°; N4-C5-C6-C7 31°; C6-C7-C8-C9 -177°, 13.1

O=C/C=C/C=N\Br:

1: O1-C2-C3-C4 180°; C3-C4-C5-N6 179°, 0.0
2: O1-C2-C3-C4 0°; C3-C4-C5-N6 -179°, 8.0
3: O1-C2-C3-C4 178°; C3-C4-C5-N6 -41°, 19.0
4: O1-C2-C3-C4 1°; C3-C4-C5-N6 0°, 25.7

O=C/C=C\C=N/Br:

1: O1-C2-C3-C4 180°; C3-C4-C5-N6 180°, 0.0
2: O1-C2-C3-C4 -178°; C3-C4-C5-N6 67°, 12.0

O=C/C=C\C=N\Br:

1: O1-C2-C3-C4 180°; C3-C4-C5-N6 180°, 0.0
2: O1-C2-C3-C4 174°; C3-C4-C5-N6 -33°, 9.5
3: O1-C2-C3-C4 -32°; C3-C4-C5-N6 -63°, 27.2

O=C/C=C/C=N/C(F)F:

1: O1-C2-C3-C4 -180°; C3-C4-C5-N6 -180°; C5-N6-C7-F8 10°, 0.0
2: O1-C2-C3-C4 -180°; C3-C4-C5-N6 -180°; C5-N6-C7-F8 59°, 8.1
3: O1-C2-C3-C4 180°; C3-C4-C5-N6 0°; C5-N6-C7-F8 128°, 10.3
4: O1-C2-C3-C4 1°; C3-C4-C5-N6 -180°; C5-N6-C7-F8 57°, 16.1
5: O1-C2-C3-C4 180°; C3-C4-C5-N6 -1°; C5-N6-C7-F8 60°, 18.5

O=C/C=C\C=N/C(F)F:

1: O1-C2-C3-C4 180°; C3-C4-C5-N6 -179°; C5-N6-C7-F8 178°, 0.0
2: O1-C2-C3-C4 0°; C3-C4-C5-N6 -179°; C5-N6-C7-F8 60°, 4.3
3: O1-C2-C3-C4 -179°; C3-C4-C5-N6 70°; C5-N6-C7-F8 141°, 8.9